Conformers (calculated, isolated molecules, atoms numbered as in the SMILES, hydrogens last, from a machine-learned potential, ±0.4 kJ/mol)

CNc1ccc(C#N)cc1C(F)F:

conformer	shape	energy above the lowest (kJ/mol)
1	C1-N2-C3-C4 8°; C9-C10-C11-F12 -3°	0.00
2	C1-N2-C3-C4 -112°; C9-C10-C11-F12 -31°	20.47
3	C1-N2-C3-C4 151°; C9-C10-C11-F12 127°	23.48

CNc1ccc(C#N)cc1O:

conformer	shape	energy above the lowest (kJ/mol)
1	C1-N2-C3-C4 14°; C9-C10-O11-H19 -1°	0.00
2	C1-N2-C3-C4 92°; C9-C10-O11-H19 169°	9.21
3	C1-N2-C3-C4 136°; C9-C10-O11-H19 3°	19.98

19
CNc1ccc(C#N)cc1O conformer 1, 0.00 kJ/mol
C -0.884 1.128 -2.616
N 0.189 1.078 -1.652
C 0.090 0.316 -0.520
C -0.885 -0.666 -0.335
C -0.908 -1.442 0.818
C 0.041 -1.242 1.814
C 0.027 -2.035 3.003
N 0.022 -2.676 3.970
C 1.020 -0.250 1.651
C 1.038 0.512 0.506
O 1.951 1.503 0.273
H -1.838 1.417 -2.166
H -0.627 1.851 -3.384
H -1.011 0.159 -3.098
H 0.775 1.888 -1.567
H -1.630 -0.830 -1.099
H -1.665 -2.201 0.945
H 1.757 -0.086 2.427
H 2.539 1.578 1.028

19
CNc1ccc(C#N)cc1O conformer 2, 9.21 kJ/mol
C 1.235 -2.249 1.027
N 1.453 -0.801 1.140
C 0.446 -0.038 0.488
C -0.705 0.433 1.108
C -1.640 1.172 0.396
C -1.418 1.426 -0.958
C -2.385 2.177 -1.704
N -3.169 2.784 -2.303
C -0.264 0.969 -1.596
C 0.668 0.249 -0.866
O 1.807 -0.172 -1.459
H 1.243 -2.529 -0.025
H 2.046 -2.772 1.528
H 0.282 -2.566 1.458
H 1.512 -0.537 2.113
H -0.870 0.214 2.155
H -2.534 1.542 0.874
H -0.079 1.186 -2.637
H 2.372 -0.489 -0.739

19
CNc1ccc(C#N)cc1O conformer 3, 19.98 kJ/mol
C 2.502 -1.478 0.283
N 1.465 -0.891 1.128
C 0.340 -0.300 0.566
C -0.926 -0.550 1.102
C -2.068 0.069 0.620
C -1.964 0.955 -0.448
C -3.127 1.596 -0.982
N -4.066 2.115 -1.419
C -0.709 1.224 -1.000
C 0.429 0.622 -0.494
O 1.670 0.919 -0.978
H 3.101 -0.704 -0.181
H 2.088 -2.117 -0.502
H 3.145 -2.081 0.919
H 1.199 -1.517 1.871
H -1.008 -1.252 1.922
H -3.033 -0.143 1.055
H -0.623 1.927 -1.819
H 1.585 1.606 -1.642

CNc1ccc(C(=O)[C@H]2CS[C@@]2(CCO)N(O)C(C)C)cc1:

conformer	shape	energy above the lowest (kJ/mol)
1	C1-N2-C3-C4 -15°; C5-C6-C7-O8 -15°; C6-C7-C9-C10 174°; S11-C12-C13-C14 -167°; C12-C13-C14-O15 -60°	0.00
2	C1-N2-C3-C4 -168°; C5-C6-C7-O8 172°; C6-C7-C9-C10 161°; S11-C12-C13-C14 -50°; C12-C13-C14-O15 77°; hydrogen bond O17-H···O8 1.90 Å	2.40
3	C1-N2-C3-C4 -166°; C5-C6-C7-O8 -11°; C6-C7-C9-C10 178°; S11-C12-C13-C14 -49°; C12-C13-C14-O15 84°	6.05
4	C1-N2-C3-C4 167°; C5-C6-C7-O8 -5°; C6-C7-C9-C10 173°; S11-C12-C13-C14 -172°; C12-C13-C14-O15 179°	13.52
5	C1-N2-C3-C4 169°; C5-C6-C7-O8 -7°; C6-C7-C9-C10 160°; S11-C12-C13-C14 45°; C12-C13-C14-O15 -171°; hydrogen bond O17-H···O8 1.88 Å	17.56

CNc1ccc(C(=O)OC)c(F)c1:

conformer	shape	energy above the lowest (kJ/mol)
1	C1-N2-C3-C4 168°; C5-C6-C7-O8 -1°; C6-C7-O9-C10 -180°	0.00
2	C1-N2-C3-C4 14°; C5-C6-C7-O8 1°; C6-C7-O9-C10 180°	1.32
3	C1-N2-C3-C4 -15°; C5-C6-C7-O8 176°; C6-C7-O9-C10 179°	4.60

CNc1ccc(C(C)(C)N)cc1C(F)(F)F:

conformer	shape	energy above the lowest (kJ/mol)
1	C1-N2-C3-C4 -12°; C5-C6-C7-C8 164°; C6-C7-N10-H29 -178°; C11-C12-C13-F14 125°	0.00
2	C1-N2-C3-C4 -12°; C5-C6-C7-C8 -61°; C6-C7-N10-H29 60°; C11-C12-C13-F14 126°	1.59
3	C1-N2-C3-C4 -12°; C5-C6-C7-C8 -121°; C6-C7-N10-H29 -56°; C11-C12-C13-F14 -116°	3.31

CNc1ccc(C(C)=O)cc1C(=O)Nc1cn[nH]n1:

conformer	shape	energy above the lowest (kJ/mol)
1	C1-N2-C3-C4 -3°; C5-C6-C7-C8 0°; C10-C11-C12-O13 161°; C11-C12-N14-C15 180°; C12-N14-C15-C16 -4°; hydrogen bond N2-H···O13 1.86 Å	0.00
2	C1-N2-C3-C4 3°; C5-C6-C7-C8 -179°; C10-C11-C12-O13 -159°; C11-C12-N14-C15 -180°; C12-N14-C15-C16 4°; hydrogen bond N2-H···O13 1.87 Å	2.33
3	C1-N2-C3-C4 10°; C5-C6-C7-C8 -180°; C10-C11-C12-O13 -28°; C11-C12-N14-C15 -177°; C12-N14-C15-C16 -1°	18.04
4	C1-N2-C3-C4 -105°; C5-C6-C7-C8 179°; C10-C11-C12-O13 19°; C11-C12-N14-C15 -180°; C12-N14-C15-C16 -5°	21.59